Conformers (computed, gas phase, atoms numbered as in the SMILES, hydrogens last, ±0.1 kcal/mol)

**CO[C@H]1c2cc(C#N)ccc2[C@@H]([N+](=O)[O-])O[C@@H]1Cl**

conformer	shape	ΔE (kcal/mol)
1	C1-O2-C3-C4 133°; C11-C12-N13-O14 98°	0.00
2	C1-O2-C3-C4 -56°; C11-C12-N13-O14 -90°	0.37
3	C1-O2-C3-C4 -179°; C11-C12-N13-O14 -53°	0.39
4	C1-O2-C3-C4 -72°; C11-C12-N13-O14 97°	0.68

**CN[C@]12CS[C@H](Nc3ncon3)[C@H]1CCCCCN2**

conformer	shape	ΔE (kcal/mol)
1	C1-N2-C3-C4 -64°; S5-C6-N7-C8 71°; C6-N7-C8-N9 -166°; hydrogen bond N7-H···N2 2.14 Å	0.00
2	C1-N2-C3-C4 166°; S5-C6-N7-C8 168°; C6-N7-C8-N9 170°	2.51
3	C1-N2-C3-C4 -50°; S5-C6-N7-C8 157°; C6-N7-C8-N9 25°	2.92
4	C1-N2-C3-C4 167°; S5-C6-N7-C8 165°; C6-N7-C8-N9 -24°	3.69

**CN[C@]12CS[C@H](Nc3ncon3)[C@@H]1CCCCCN2**

conformer	shape	ΔE (kcal/mol)
1	C1-N2-C3-C4 -57°; S5-C6-N7-C8 72°; C6-N7-C8-N9 31°; hydrogen bond N7-H···N2 2.17 Å	0.00
2	C1-N2-C3-C4 -54°; S5-C6-N7-C8 72°; C6-N7-C8-N9 -166°; hydrogen bond N7-H···N2 2.14 Å	1.39
3	C1-N2-C3-C4 -49°; S5-C6-N7-C8 75°; C6-N7-C8-N9 29°; hydrogen bond N7-H···N2 2.14 Å	1.64
4	C1-N2-C3-C4 -53°; S5-C6-N7-C8 73°; C6-N7-C8-N9 30°; hydrogen bond N7-H···N2 2.13 Å	2.07
5	C1-N2-C3-C4 -49°; S5-C6-N7-C8 140°; C6-N7-C8-N9 -20°; hydrogen bond N7-H···N2 2.18 Å	3.09

**CN[C@]12CS[C@@H](Nc3ncon3)[C@H]1CCCCCN2**

conformer	shape	ΔE (kcal/mol)
1	C1-N2-C3-C4 -69°; S5-C6-N7-C8 -170°; C6-N7-C8-N9 -170°	0.00
2	C1-N2-C3-C4 -69°; S5-C6-N7-C8 -169°; C6-N7-C8-N9 29°	1.15
3	C1-N2-C3-C4 -72°; S5-C6-N7-C8 -171°; C6-N7-C8-N9 22°	1.53
4	C1-N2-C3-C4 166°; S5-C6-N7-C8 -89°; C6-N7-C8-N9 -33°	2.42